**Reaction thermochemistry, calculated (isolated molecules, 298.15 K, machine-learned potential, ±0.03 eV)**

reaction: type | reaction enthalpy (eV) | ΔG (eV) | log10 K
N#CC1CC(Cl)CCC1=O → N#CC1C=CCCC1=O + hydrogen chloride (Cl): loss of hydrogen chloride | 0.706 | 0.217 | -3.7